Calculated bonds broken and formed (gas phase, 298.15 K, bond dissociation enthalpies in kJ/mol, ±2 kJ/mol):

COCC#CCF + CCl → COC + FCC#CCCl
Broken: O-C in COCC#CCF 302.7, C-Cl in CCl 349.7
Formed: O-C in COC 349.5, C-Cl in FCC#CCCl 290.4
ΔH = 652.4 - 639.9 = 12.5 kJ/mol